**Calculated isomers (isolated molecules, 298.15 K)**

C6H10O5S (±0.9 kJ/mol):

isomer: enthalpy above the lowest of these (kJ/mol)
CS(=O)(=O)/C(O)=C/C(=O)CCO: 0
CS(=O)(=O)/C(O)=C\C(=O)CCO: 21

C10H8F3N5O (±1.2 kJ/mol):

Cc1c(/C=N/c2cn[nH]n2)ccnc1OC(F)(F)F: 0
Cc1c(/C=N\c2cn[nH]n2)ccnc1OC(F)(F)F: 20

C10H13NO (±0.9 kJ/mol):

C=CC[C@@H](/C=C/CC#N)OC=C: 0
C=CC[C@@H](/C=C\CC#N)OC=C: 8

C11H13NO3S (±3 kJ/mol):

CS(=O)(=O)c1cccc(/C=C\CC(N)=O)c1: 0
CC(=O)N/C=C\c1cccc(S(C)(=O)=O)c1: 6

C19H29NO (±1.3 kJ/mol):

CC(C)(C)c1c(/C=C\O)cccc1C[C@@H]1CCCCNC1: 0
CC(C)(C)c1c(/C=C/O)cccc1C[C@@H]1CCCCNC1: 7

C21H32N2O (±1.4 kJ/mol):

CC(C)(C)c1ccccc1O[C@@]12CCCC[C@]13NCC[C@@H]3NCC2: 0
CC(C)(C)c1ccccc1O[C@@]12CCCC[C@@]13NCC[C@H]3NCC2: 9
CC(C)(C)c1ccccc1O[C@@]12CCCC[C@@]13NCC[C@@H]3NCC2: 20
CC(C)(C)c1ccccc1O[C@@]12CCCC[C@]13NCC[C@H]3NCC2: 100